# Calculated bonds broken and formed (isolated molecules, 298.15 K, bond dissociation enthalpies in kJ/mol, from a machine-learned potential, ±1.9 kJ/mol)

CC(C)C(Br)CCC(=O)O + N (ammonia) -> CC(C)N + O=C(O)CCCBr: ΔH 40.1 kJ/mol
  broken: C-C in CC(C)C(Br)CCC(=O)O 366.2, N-H in N (ammonia) 448.6
  formed: C-N in CC(C)N 359.6, C-H in O=C(O)CCCBr 415.1

CC(C)CCC(Br)C1CC1 + F (hydrogen fluoride) -> FC1CC1 (fluorocyclopropane) + CC(C)CCCBr: ΔH 69.9 kJ/mol
  broken: C-C in CC(C)CCC(Br)C1CC1 413.1, F-H in F (hydrogen fluoride) 570.3
  formed: C-F in FC1CC1 (fluorocyclopropane) 501.2, C-H in CC(C)CCCBr 412.3

CCC(Br)C(C)=O + Br (hydrogen bromide) -> CCBr (bromoethane) + CC(=O)CBr: ΔH 29.2 kJ/mol
  broken: C-C in CCC(Br)C(C)=O 340.4, Br-H in Br (hydrogen bromide) 364.7
  formed: C-Br in CCBr (bromoethane) 296.5, C-H in CC(=O)CBr 379.4

CCC(Br)C(C)C + Cl (hydrogen chloride) -> CCl (chloromethane) + CCC(Br)CC: ΔH 35.4 kJ/mol
  broken: C-C in CCC(Br)C(C)C 355.1, Cl-H in Cl (hydrogen chloride) 431.1
  formed: C-Cl in CCl (chloromethane) 349.7, C-H in CCC(Br)CC 401.1

CCC(Br)CC + C (methane) -> CCC (propane) + CCCBr: ΔH 24.3 kJ/mol
  broken: C-C in CCC(Br)CC 372.5, C-H in C (methane) 438.0
  formed: C-C in CCC (propane) 372.4, C-H in CCCBr 413.8